Calculated reaction enthalpies from bond strengths (gas phase, 298.15 K, bond dissociation enthalpies in kJ/mol, ±2 kJ/mol)

CC(=O)c1oc(C(C)C)cc1N(C)C + hydrogen, [H][H] -> CC(C)c1cc(N(C)C)c(C=O)o1 + methane, C
Broken: C-C in CC(=O)c1oc(C(C)C)cc1N(C)C 354.8, H-H in hydrogen, [H][H] 435.4
Formed: C-H in CC(C)c1cc(N(C)C)c(C=O)o1 379.1, C-H in methane, C 438.0
ΔH = 790.2 - 817.1 = -26.9 kJ/mol

C#CC1CCC(CC)CC1C1CC1 + methane, C -> ethane, CC + C#CC1CCC(C)CC1C1CC1
Broken: C-C in C#CC1CCC(CC)CC1C1CC1 374.6, C-H in methane, C 438.0
Formed: C-C in ethane, CC 376.5, C-H in C#CC1CCC(C)CC1C1CC1 427.0
ΔH = 812.6 - 803.5 = 9.1 kJ/mol